Vibrations, calculated (gas phase, harmonic):

CCC(=O)[C@H]1C[C@H](C(F)(F)F)C[C@@H](P(C)C)O1, C11H18F3O2P

Harmonic vibrations (cm^-1): 23, 46, 52, 66, 74, 83, 103, 125, 156, 184, 191, 200, 213, 235, 244, 264, 270, 281, 295, 336, 358, 413, 449, 454, 508, 536, 559, 570, 592, 670, 684, 722, 730, 768, 782, 818, 831, 865, 874, 896, 911, 936, 962, 966, 975, 1009, 1045, 1082, 1091, 1098, 1126, 1148, 1160, 1180, 1200, 1229, 1245, 1258, 1280, 1308, 1312, 1324, 1327, 1332, 1345, 1383, 1386, 1391, 1410, 1424, 1441, 1454, 1465, 1471, 1477, 1478, 1484, 1490, 1502, 1508, 1774, 2985, 3000, 3034, 3036, 3039, 3050, 3054, 3060, 3071, 3074, 3108, 3123, 3125, 3129, 3131, 3132, 3132, 3136
Zero-point energy: 743.6 kJ/mol
Entropy at 298.15 K (vibrations below 60 cm^-1 counted as 60): 590.1 J/(mol K)
Rotational constants (GHz): 0.434, 0.342, 0.217

CCC(=O)[C@H]1C[C@@H](C(F)(F)F)C[C@@H](P(C)C)O1, C11H18F3O2P

Harmonic vibrations (cm^-1): 23, 43, 52, 66, 75, 91, 105, 130, 138, 176, 191, 198, 205, 218, 230, 250, 272, 284, 291, 336, 368, 394, 421, 476, 513, 539, 561, 581, 590, 653, 681, 699, 731, 770, 793, 815, 831, 867, 882, 889, 912, 936, 964, 972, 1000, 1011, 1068, 1091, 1107, 1111, 1133, 1139, 1161, 1187, 1202, 1224, 1257, 1269, 1287, 1296, 1312, 1314, 1320, 1328, 1346, 1373, 1384, 1388, 1400, 1424, 1429, 1453, 1465, 1471, 1477, 1482, 1484, 1498, 1502, 1508, 1773, 2955, 2993, 3035, 3037, 3038, 3041, 3048, 3055, 3056, 3073, 3112, 3121, 3126, 3126, 3129, 3132, 3134, 3136
Zero-point energy: 743.0 kJ/mol
Entropy at 298.15 K (vibrations below 60 cm^-1 counted as 60): 592.7 J/(mol K)
Rotational constants (GHz): 0.424, 0.311, 0.204

CCC(=O)[C@H]1C[C@H](/C=N\O)CN1, C8H14N2O2

Harmonic vibrations (cm^-1): 19, 35, 56, 74, 111, 176, 197, 208, 241, 275, 336, 366, 391, 423, 515, 564, 578, 644, 716, 729, 788, 810, 844, 884, 910, 923, 937, 956, 1010, 1024, 1061, 1064, 1089, 1111, 1136, 1152, 1176, 1209, 1256, 1269, 1287, 1296, 1310, 1336, 1342, 1355, 1374, 1399, 1410, 1422, 1465, 1498, 1502, 1504, 1510, 1517, 1707, 1770, 3015, 3028, 3036, 3055, 3057, 3071, 3078, 3111, 3116, 3130, 3143, 3160, 3494, 3845
Zero-point energy: 583.8 kJ/mol
Entropy at 298.15 K (vibrations below 60 cm^-1 counted as 60): 469.3 J/(mol K)
Rotational constants (GHz): 1.451, 0.536, 0.443

CCC(=O)[C@H]1C[C@@H](/C=N/O)CN1, C8H14N2O2

Harmonic vibrations (cm^-1): 21, 48, 52, 70, 110, 173, 185, 202, 232, 275, 318, 354, 394, 403, 431, 488, 558, 623, 641, 678, 780, 809, 875, 918, 931, 948, 964, 966, 1017, 1029, 1058, 1068, 1112, 1115, 1148, 1166, 1184, 1205, 1247, 1276, 1278, 1288, 1298, 1329, 1344, 1360, 1380, 1397, 1423, 1454, 1463, 1481, 1497, 1502, 1509, 1530, 1706, 1769, 2977, 3009, 3028, 3031, 3056, 3067, 3082, 3095, 3102, 3121, 3132, 3141, 3528, 3844
Zero-point energy: 581.9 kJ/mol
Entropy at 298.15 K (vibrations below 60 cm^-1 counted as 60): 475.0 J/(mol K)
Rotational constants (GHz): 2.036, 0.389, 0.354

CCC(=O)[C@H]1C[C@@H](/C=N\O)CN1, C8H14N2O2

Harmonic vibrations (cm^-1): 26, 45, 59, 93, 112, 182, 205, 212, 256, 305, 331, 357, 384, 432, 526, 551, 632, 688, 735, 747, 757, 810, 834, 882, 904, 923, 948, 966, 975, 998, 1010, 1059, 1065, 1100, 1135, 1147, 1184, 1210, 1216, 1245, 1287, 1292, 1324, 1330, 1344, 1347, 1374, 1392, 1401, 1422, 1464, 1486, 1499, 1503, 1510, 1523, 1701, 1762, 3009, 3033, 3038, 3055, 3070, 3073, 3090, 3094, 3130, 3142, 3144, 3169, 3519, 3842
Zero-point energy: 583.9 kJ/mol
Entropy at 298.15 K (vibrations below 60 cm^-1 counted as 60): 463.6 J/(mol K)
Rotational constants (GHz): 1.178, 0.762, 0.569

CCC(=O)[C@H]1C[C@]2(/C(=N\O)OC)CCC[C@H]12, C12H19NO3

Harmonic vibrations (cm^-1): 25, 38, 44, 61, 116, 124, 140, 194, 199, 209, 212, 225, 246, 260, 291, 320, 342, 355, 363, 382, 473, 536, 551, 584, 612, 640, 685, 698, 764, 796, 838, 853, 878, 900, 917, 951, 963, 984, 993, 1001, 1020, 1034, 1056, 1066, 1071, 1086, 1119, 1151, 1155, 1173, 1185, 1196, 1211, 1220, 1227, 1242, 1264, 1285, 1290, 1310, 1328, 1340, 1350, 1361, 1380, 1399, 1406, 1421, 1463, 1476, 1487, 1490, 1492, 1494, 1501, 1508, 1510, 1511, 1706, 1766, 3025, 3038, 3038, 3045, 3053, 3054, 3057, 3061, 3080, 3088, 3106, 3109, 3116, 3129, 3131, 3139, 3148, 3168, 3855
Zero-point energy: 789.3 kJ/mol
Entropy at 298.15 K (vibrations below 60 cm^-1 counted as 60): 541.2 J/(mol K)
Rotational constants (GHz): 0.711, 0.379, 0.327